## Computed vibrations of COC(=O)C/C=C\C(C)C, C8H14O2 (gas phase, harmonic)

Vibrational wavenumbers, cm⁻¹: 21, 31, 45, 105, 156, 176, 197, 231, 252, 296, 305, 345, 400, 443, 512, 586, 644, 734, 808, 843, 876, 931, 938, 969, 976, 1001, 1023, 1063, 1137, 1149, 1186, 1200, 1211, 1221, 1276, 1289, 1337, 1340, 1345, 1400, 1417, 1438, 1477, 1490, 1493, 1496, 1497, 1509, 1509, 1517, 1705, 1792, 3027, 3029, 3062, 3065, 3086, 3099, 3106, 3114, 3123, 3126, 3146, 3147, 3176, 3178
Zero-point energy: 549 kJ/mol
Entropy at 298.15 K (vibrations below 60 cm^-1 counted as 60): 450.5 J/(mol K)
Rotational constants (GHz): 2.679, 0.658, 0.595